**Enthalpies of isomers, calculated (gas phase, 298.15 K)**

C5H7NO3 (±0.4 kcal/mol)

| isomer | ΔH relative to the lowest isomer listed (kcal/mol) |
| --- | --- |
| CC(=O)C(=O)CC(N)=O | 0.0 |
| NC(=O)C(=O)CCC=O | 2.7 |
| NC(=O)CCC(=O)C=O | 5.8 |
| NC(=O)CC(=O)[C@@H]1CO1 | 25.3 |
| CN(C)C(=O)C(=O)C=O | 28.0 |

C7H11BrO2 (±0.2 kcal/mol)

| isomer | ΔH relative to the lowest isomer listed (kcal/mol) |
| --- | --- |
| C=C(Br)CO/C=C\CCO | 0.0 |
| C=C(Br)CO/C=C/CCO | 0.1 |

C6H9FO (±0.18 kcal/mol)

| isomer | ΔH relative to the lowest isomer listed (kcal/mol) |
| --- | --- |
| F[C@@H]1CC[C@H]1[C@@H]1CO1 | 0.0 |
| F[C@@H]1CC[C@H]1[C@H]1CO1 | 0.3 |
| F[C@@H]1CC[C@@H]1[C@@H]1CO1 | 2.0 |
| F[C@@H]1CC[C@@H]1[C@H]1CO1 | 2.8 |

C6H12BFO2 (±0.2 kcal/mol)

| isomer | ΔH relative to the lowest isomer listed (kcal/mol) |
| --- | --- |
| OB(O)[C@@H]1CCC[C@H](F)C1 | 0.0 |
| OB(O)[C@@H]1CCC[C@@H](F)C1 | 0.0 |